# Bond dissociation enthalpy by substituent, calculated (gas phase, 298.15 K, ±1.9 kJ/mol)

substituent: molecule | product | bond dissociation enthalpy (kJ/mol)
- propynyl: CC#CCC(CO)SC | CC#C[CH]C(CO)SC + [H] | 364.7
- cyclobutyl: CSC(CO)CC1CCC1 | CSC([CH]C1CCC1)CO + [H] | 402.3
- ethyl: CCCC(CO)SC | CC[CH]C(CO)SC + [H] | 407.2
- chloromethyl: CSC(CO)CCCl | CSC([CH]CCl)CO + [H] | 409.5
- trifluoromethyl: CSC(CO)CC(F)(F)F | CSC([CH]C(F)(F)F)CO + [H] | 418.7
- H: CSC(C)CO | [CH2]C(CO)SC + [H] | 420.3

- dimethylamino: C#CCNc1cccc(N(C)C)c1 | C#C[CH]Nc1cccc(N(C)C)c1 + [H] | 333.0
- cyclopropyl: C#CCNc1cccc(C2CC2)c1 | C#C[CH]Nc1cccc(C2CC2)c1 + [H] | 333.4
- amino: C#CCNc1cccc(N)c1 | C#C[CH]Nc1cccc(N)c1 + [H] | 333.5
- isopropyl: C#CCNc1cccc(C(C)C)c1 | C#C[CH]Nc1cccc(C(C)C)c1 + [H] | 333.5
- aminomethyl: C#CCNc1cccc(CN)c1 | C#C[CH]Nc1cccc(CN)c1 + [H] | 333.6
- acetamido: C#CCNc1cccc(NC(C)=O)c1 | C#C[CH]Nc1cccc(NC(C)=O)c1 + [H] | 333.6
- methoxy: C#CCNc1cccc(OC)c1 | C#C[CH]Nc1cccc(OC)c1 + [H] | 333.8
- vinyl: C#CCNc1cccc(C=C)c1 | C#C[CH]Nc1cccc(C=C)c1 + [H] | 334.8
- hydroxy: C#CCNc1cccc(O)c1 | C#C[CH]Nc1cccc(O)c1 + [H] | 334.9
- tert-butyl: C#CCNc1cccc(C(C)(C)C)c1 | C#C[CH]Nc1cccc(C(C)(C)C)c1 + [H] | 335.0
- acetyl: C#CCNc1cccc(C(C)=O)c1 | C#C[CH]Nc1cccc(C(C)=O)c1 + [H] | 335.5
- acetoxy: C#CCNc1cccc(OC(C)=O)c1 | C#C[CH]Nc1cccc(OC(C)=O)c1 + [H] | 335.5
- phenyl: C#CCNc1cccc(-c2ccccc2)c1 | C#C[CH]Nc1cccc(-c2ccccc2)c1 + [H] | 335.6
- benzyl: C#CCNc1cccc(Cc2ccccc2)c1 | C#C[CH]Nc1cccc(Cc2ccccc2)c1 + [H] | 335.9
- chloro: C#CCNc1cccc(Cl)c1 | C#C[CH]Nc1cccc(Cl)c1 + [H] | 336.0
- bromo: C#CCNc1cccc(Br)c1 | C#C[CH]Nc1cccc(Br)c1 + [H] | 336.5
- trifluoromethyl: C#CCNc1cccc(C(F)(F)F)c1 | C#C[CH]Nc1cccc(C(F)(F)F)c1 + [H] | 337.3
- nitro: C#CCNc1cccc([N+](=O)[O-])c1 | C#C[CH]Nc1cccc([N+](=O)[O-])c1 + [H] | 338.2
- carbamoyl: C#CCNc1cccc(C(N)=O)c1 | C#C[CH]Nc1cccc(C(N)=O)c1 + [H] | 338.3
- methylsulfonyl: C#CCNc1cccc(S(C)(=O)=O)c1 | C#C[CH]Nc1cccc(S(C)(=O)=O)c1 + [H] | 338.5

- 4-methoxyphenyl: COc1ccc(C(O)CCO)cc1 | COc1ccc([C](O)CCO)cc1 + [H] | 349.7
- trimethylsilyl: C[Si](C)(C)C(O)CCO | C[Si](C)(C)[C](O)CCO + [H] | 366.0
- tert-butyl: CC(C)(C)C(O)CCO | CC(C)(C)[C](O)CCO + [H] | 389.4
- fluoromethyl: OCCC(O)CF | OCC[C](O)CF + [H] | 389.9
- amino: NC(O)CCO | N[C](O)CCO + [H] | 390.2
- H: OCCCO | O[CH]CCO + [H] | 391.1
- 2-oxopropyl: CC(=O)CC(O)CCO | CC(=O)C[C](O)CCO + [H] | 393.8
- hydroxy: OCCC(O)O | OCC[C](O)O + [H] | 395.5
- chloro: OCCC(O)Cl | OCC[C](O)Cl + [H] | 401.7